Vibrations, computed (gas phase, harmonic)

CC(=O)c1snc(C(=O)c2c(C)ncc3nnncc23)c1C(C)C, C16H15N5O2S

Frequencies (harmonic, cm-1): 22, 31, 40, 45, 71, 80, 105, 115, 130, 130, 136, 155, 162, 176, 202, 224, 235, 243, 258, 273, 279, 318, 353, 368, 396, 403, 420, 430, 459, 478, 491, 505, 528, 550, 572, 593, 615, 654, 682, 696, 739, 752, 769, 805, 822, 837, 850, 887, 904, 940, 950, 955, 969, 971, 981, 994, 1024, 1046, 1052, 1061, 1087, 1119, 1149, 1171, 1199, 1212, 1240, 1269, 1294, 1328, 1354, 1363, 1366, 1387, 1396, 1400, 1401, 1412, 1417, 1428, 1443, 1466, 1471, 1486, 1486, 1494, 1497, 1506, 1512, 1521, 1542, 1567, 1621, 1638, 1725, 1747, 3040, 3041, 3043, 3049, 3099, 3108, 3112, 3118, 3125, 3141, 3149, 3152, 3168, 3182, 3205
Zero-point energy: 768 kJ/mol
Entropy at 298.15 K (vibrations below 60 cm^-1 counted as 60): 655.7 J/(mol K)
Rotational constants (GHz): 0.465, 0.130, 0.122

N#C[C@](N)(CF)CCO, C5H9FN2O

Frequencies (harmonic, cm-1): 49, 109, 143, 161, 205, 246, 281, 331, 353, 390, 426, 528, 570, 602, 655, 732, 868, 911, 935, 967, 1019, 1091, 1092, 1116, 1154, 1194, 1248, 1264, 1320, 1361, 1385, 1404, 1428, 1469, 1480, 1508, 1530, 1660, 2279, 3007, 3046, 3080, 3095, 3098, 3148, 3496, 3580, 3720
Zero-point energy: 387 kJ/mol
Entropy at 298.15 K (vibrations below 60 cm^-1 counted as 60): 400.8 J/(mol K)
Rotational constants (GHz): 2.293, 1.144, 0.960

COc1nc2c([nH]1)[C@H](/C=N/O)N[C@H](S(C)(=O)=O)S2, C8H12N4O4S2

Frequencies (harmonic, cm-1): 28, 47, 64, 73, 103, 108, 126, 147, 171, 181, 194, 208, 214, 231, 260, 290, 300, 328, 337, 356, 402, 422, 440, 475, 495, 514, 519, 547, 609, 647, 672, 718, 727, 738, 772, 784, 839, 882, 950, 973, 984, 1000, 1013, 1055, 1091, 1117, 1136, 1150, 1181, 1190, 1202, 1221, 1234, 1253, 1270, 1283, 1339, 1345, 1359, 1385, 1422, 1442, 1458, 1468, 1471, 1494, 1500, 1502, 1515, 1614, 1619, 1705, 2974, 3061, 3064, 3070, 3131, 3142, 3170, 3180, 3183, 3488, 3656, 3840
Zero-point energy: 585 kJ/mol
Entropy at 298.15 K (vibrations below 60 cm^-1 counted as 60): 576.3 J/(mol K)
Rotational constants (GHz): 0.496, 0.231, 0.166

COc1nc2c([nH]1)[C@H](/C=N\O)N[C@H](S(C)(=O)=O)S2, C8H12N4O4S2

Frequencies (harmonic, cm-1): 31, 51, 71, 88, 104, 106, 119, 151, 174, 183, 194, 209, 218, 226, 260, 278, 320, 346, 369, 381, 436, 454, 465, 496, 506, 528, 537, 546, 616, 651, 704, 709, 734, 739, 769, 806, 819, 854, 904, 912, 973, 985, 1013, 1062, 1089, 1118, 1145, 1156, 1180, 1190, 1200, 1217, 1230, 1250, 1272, 1318, 1328, 1343, 1347, 1384, 1384, 1418, 1458, 1468, 1471, 1494, 1503, 1512, 1516, 1615, 1620, 1714, 3024, 3061, 3064, 3072, 3142, 3169, 3177, 3180, 3184, 3494, 3650, 3836
Zero-point energy: 587 kJ/mol
Entropy at 298.15 K (vibrations below 60 cm^-1 counted as 60): 570.2 J/(mol K)
Rotational constants (GHz): 0.552, 0.230, 0.171

CC(C)(C)[C@]12CCS[C@@H]1O[C@H](S(C)(=O)=O)S2, C10H18O3S3

Frequencies (harmonic, cm-1): 39, 61, 97, 104, 166, 177, 192, 193, 220, 230, 241, 251, 267, 302, 304, 323, 339, 348, 350, 382, 392, 421, 438, 476, 490, 493, 534, 545, 637, 638, 698, 712, 754, 791, 815, 830, 879, 937, 945, 946, 960, 966, 972, 978, 991, 1040, 1052, 1076, 1089, 1111, 1139, 1185, 1189, 1227, 1228, 1242, 1255, 1266, 1284, 1310, 1314, 1340, 1350, 1392, 1397, 1407, 1435, 1445, 1458, 1463, 1485, 1486, 1497, 1504, 1508, 1516, 1528, 1537, 2969, 3025, 3028, 3038, 3044, 3062, 3075, 3089, 3098, 3105, 3109, 3127, 3135, 3149, 3151, 3164, 3168, 3180
Zero-point energy: 731 kJ/mol
Entropy at 298.15 K (vibrations below 60 cm^-1 counted as 60): 538.4 J/(mol K)
Rotational constants (GHz): 0.713, 0.301, 0.271

CC(C)(C)[C@]12CCS[C@@H]1O[C@@H](S(C)(=O)=O)S2, C10H18O3S3

Frequencies (harmonic, cm-1): 54, 60, 74, 97, 154, 163, 184, 200, 217, 229, 237, 255, 281, 293, 306, 330, 338, 345, 358, 385, 389, 415, 438, 471, 486, 492, 520, 568, 635, 642, 708, 718, 745, 793, 809, 830, 867, 924, 944, 949, 956, 963, 970, 977, 984, 1038, 1051, 1064, 1090, 1106, 1128, 1182, 1188, 1207, 1230, 1243, 1257, 1266, 1288, 1309, 1316, 1348, 1356, 1381, 1398, 1400, 1430, 1436, 1459, 1465, 1485, 1486, 1496, 1502, 1506, 1512, 1523, 1535, 3034, 3037, 3043, 3056, 3062, 3076, 3082, 3089, 3102, 3104, 3109, 3126, 3132, 3133, 3147, 3154, 3169, 3179
Zero-point energy: 731 kJ/mol
Entropy at 298.15 K (vibrations below 60 cm^-1 counted as 60): 542.5 J/(mol K)
Rotational constants (GHz): 0.703, 0.309, 0.269